Bond lengths and angles, calculated (isolated molecules, atoms numbered as in the SMILES, hydrogens last):

**FC(F)(F)Oc1nsnc1CO[C@@H]1CC[C@@H](OC(F)(F)F)C1**

bond: length (Å)
F1-C2: 1.322
C2-F3: 1.322
C2-F4: 1.322
C2-O5: 1.365
O5-C6: 1.364
C6:N7: 1.303
N7:S8: 1.635
S8:N9: 1.632
N9:C10: 1.315
C10-C11: 1.491
C11-O12: 1.410
O12-C13: 1.427
C13-C14: 1.519
C14-C15: 1.527
C15-C16: 1.526
C16-O17: 1.455
O17-C18: 1.334
C18-F19: 1.340
C18-F20: 1.341
C18-F21: 1.322
C16-C22: 1.537
C10:C6: 1.427
C22-C13: 1.536

angle: value (degrees)
F1-C2-F3: 108.8
F1-C2-F4: 108.7
F1-C2-O5: 106.1
F3-C2-F4: 108.7
F3-C2-O5: 112.1
F4-C2-O5: 112.3
C2-O5-C6: 118.9
O5-C6-N7: 124.8
O5-C6-C10: 119.3
N7-C6-C10: 115.8
C6-N7-S8: 105.8
N7-S8-N9: 98.9
S8-N9-C10: 107.7
N9-C10-C11: 123.5

**FC(F)(F)Oc1nsnc1CO[C@@H]1CC[C@H](OC(F)(F)F)C1**

bond: length (Å)
F1-C2: 1.320
C2-F3: 1.321
C2-F4: 1.324
C2-O5: 1.365
O5-C6: 1.361
C6:N7: 1.303
N7:S8: 1.633
S8:N9: 1.633
N9:C10: 1.317
C10-C11: 1.500
C11-O12: 1.412
O12-C13: 1.423
C13-C14: 1.520
C14-C15: 1.531
C15-C16: 1.533
C16-O17: 1.451
O17-C18: 1.335
C18-F19: 1.320
C18-F20: 1.343
C18-F21: 1.340
C16-C22: 1.536
C10:C6: 1.427
C22-C13: 1.528

angle: value (degrees)
F1-C2-F3: 108.9
F1-C2-F4: 108.6
F1-C2-O5: 106.3
F3-C2-F4: 108.6
F3-C2-O5: 112.2
F4-C2-O5: 112.1
C2-O5-C6: 118.8
O5-C6-N7: 124.8
O5-C6-C10: 119.4
N7-C6-C10: 115.7
C6-N7-S8: 106.0
N7-S8-N9: 98.8
S8-N9-C10: 107.8
N9-C10-C11: 122.9